Computed conformers (gas phase, atoms numbered as in the SMILES, hydrogens last, ±0.4 kJ/mol)

**c1ccc2c(c1)NC[C@H]1COCCCC[C@H]21**

conformer,shape,relative energy (kJ/mol)
1,differs in other angles,0.00
2,differs in other angles,0.07
3,differs in other angles,2.77
4,differs in other angles,5.97
5,differs in other angles,15.09

**c1ccc2c(c1)NC[C@H]1COCCCC[C@@H]21**

conformer,shape,relative energy (kJ/mol)
1,differs in other angles,0.00
2,differs in other angles,7.37
3,differs in other angles,9.59
4,differs in other angles,14.03

**C#Cn1nc(O[C@H]2CCSC[C@@H]2N(C)C)nc1C#N**

conformer,shape,relative energy (kJ/mol)
1,N4-C5-O6-C7 -23°; C5-O6-C7-C8 148°; C11-C12-N13-C14 -45°; O6 on C7 equatorial; N13 on C12 equatorial,0.00
2,N4-C5-O6-C7 1°; C5-O6-C7-C8 83°; C11-C12-N13-C14 148°; O6 on C7 equatorial; N13 on C12 equatorial,1.33
3,N4-C5-O6-C7 180°; C5-O6-C7-C8 85°; C11-C12-N13-C14 -81°; O6 on C7 equatorial; N13 on C12 equatorial,3.26
4,N4-C5-O6-C7 180°; C5-O6-C7-C8 92°; C11-C12-N13-C14 76°; O6 on C7 equatorial; N13 on C12 equatorial,7.80

**CC/C=C\CC(N)=O**

conformer,shape,relative energy (kJ/mol)
1,C1-C2-C3-C4 -118°; C3-C4-C5-C6 101°; C4-C5-C6-N7 -27°; C5-C6-N7-H18 177°,0.00
2,C1-C2-C3-C4 116°; C3-C4-C5-C6 99°; C4-C5-C6-N7 -22°; C5-C6-N7-H18 5°,0.11
3,C1-C2-C3-C4 -118°; C3-C4-C5-C6 -96°; C4-C5-C6-N7 24°; C5-C6-N7-H18 -9°,0.13
4,C1-C2-C3-C4 -109°; C3-C4-C5-C6 -104°; C4-C5-C6-N7 25°; C5-C6-N7-H18 -180°,0.21

**C1CN[C@H]2CCCC[C@@H]2OC1**

conformer,shape,relative energy (kJ/mol)
1,N3 on C4 equatorial; O10 on C9 equatorial,0.00
2,N3 on C4 equatorial; O10 on C9 equatorial,3.70
3,N3 on C4 equatorial; O10 on C9 equatorial,8.62
4,differs in other angles,29.71

**C=Cc1cc(S(=O)(=O)c2cccc(N)n2)ccc1C**

conformer,shape,relative energy (kJ/mol)
1,C1-C2-C3-C4 -28°; C4-C5-S6-O7 23°; C5-S6-C9-C10 -122°; C12-C13-N14-H27 -27°,0.00
2,C1-C2-C3-C4 29°; C4-C5-S6-O7 158°; C5-S6-C9-C10 119°; C12-C13-N14-H27 27°,0.72
3,C1-C2-C3-C4 -28°; C4-C5-S6-O7 156°; C5-S6-C9-C10 -120°; C12-C13-N14-H27 166°,0.74
4,C1-C2-C3-C4 -1°; C4-C5-S6-O7 -157°; C5-S6-C9-C10 121°; C12-C13-N14-H27 27°,1.22